# Acidities, calculated (isolated molecules, 298.15 K, ±0.6 kcal/mol)

## CC(=O)OCNC(=O)c1cccc(S)c1

| ion formed | atom | deprotonation enthalpy (kcal/mol) |
| --- | --- | --- |
| CC(=O)OCNC(=O)c1cccc([S-])c1 | S | 332.8 |
| CC(=O)OC[N-]C(=O)c1cccc(S)c1 | N | 345.2 |
| [CH2-]C(=O)OCNC(=O)c1cccc(S)c1 | C | 358.2 |

## CN(O)C1([Si](C)(C)C)CCNC(N)N1

| ion formed | atom | deprotonation enthalpy (kcal/mol) |
| --- | --- | --- |
| CN([O-])C1([Si](C)(C)C)CCNC(N)N1 | O | 361.1 |
| CN(O)C1([Si](C)(C)C)CC[N-]C(N)N1 | N | 376.1 |
| CN(O)C1([Si](C)(C)C)CCNC([NH-])N1 | N | 381.9 |